## Calculated bond lengths and angles of C=C[C@H](CC(C)=O)C[C@H](C=C)OC(F)(F)F (isolated molecules, atoms numbered as in the SMILES, hydrogens last)

{"bond": "C1=C2", "length_angstrom": 1.333}
{"bond": "C2-C3", "length_angstrom": 1.503}
{"bond": "C3-C4", "length_angstrom": 1.522}
{"bond": "C4-C5", "length_angstrom": 1.514}
{"bond": "C5-C6", "length_angstrom": 1.504}
{"bond": "C5=O7", "length_angstrom": 1.212}
{"bond": "C3-C8", "length_angstrom": 1.539}
{"bond": "C8-C9", "length_angstrom": 1.520}
{"bond": "C9-C10", "length_angstrom": 1.495}
{"bond": "C10=C11", "length_angstrom": 1.330}
{"bond": "C9-O12", "length_angstrom": 1.462}
{"bond": "O12-C13", "length_angstrom": 1.334}
{"bond": "C13-F14", "length_angstrom": 1.327}
{"bond": "C13-F15", "length_angstrom": 1.333}
{"bond": "C13-F16", "length_angstrom": 1.344}

{"angle": "C1-C2-C3", "value_degrees": 126.9}
{"angle": "C2-C3-C4", "value_degrees": 113.0}
{"angle": "C2-C3-C8", "value_degrees": 109.6}
{"angle": "C4-C3-C8", "value_degrees": 114.3}
{"angle": "C3-C4-C5", "value_degrees": 113.7}
{"angle": "C4-C5-C6", "value_degrees": 116.1}
{"angle": "C4-C5-O7", "value_degrees": 121.8}
{"angle": "C6-C5-O7", "value_degrees": 122.0}
{"angle": "C3-C8-C9", "value_degrees": 115.9}
{"angle": "C8-C9-C10", "value_degrees": 111.5}
{"angle": "C8-C9-O12", "value_degrees": 105.9}
{"angle": "C10-C9-O12", "value_degrees": 109.7}
{"angle": "C9-C10-C11", "value_degrees": 123.1}
{"angle": "C9-O12-C13", "value_degrees": 116.5}